# Enthalpies of isomers of C13H13Cl (calculated, gas phase, 298.15 K, from a machine-learned potential, ±0.2 kcal/mol)

{"isomer": "Cl/C=C/C=C/C=C/Cc1ccccc1", "relative_enthalpy_kcal_per_mol": 0.0}
{"isomer": "Cl/C=C/C=C\\C=C\\Cc1ccccc1", "relative_enthalpy_kcal_per_mol": 1.1}
{"isomer": "Cl/C=C/C=C/C=C\\Cc1ccccc1", "relative_enthalpy_kcal_per_mol": 1.3}
{"isomer": "Cl/C=C/C=C\\C=C/Cc1ccccc1", "relative_enthalpy_kcal_per_mol": 2.9}